Calculated conformers of N[C@@H]1CC[C@](Cl)(COc2ccnc3nnncc23)CN1 (gas phase, atoms numbered as in the SMILES, hydrogens last, machine-learned potential, ±0.4 kJ/mol)

conformer: shape | energy above the lowest (kJ/mol)
1: H21-N1-C2-C3 -61°; C4-C5-C7-O8 -61°; C5-C7-O8-C9 179°; C7-O8-C9-C10 1°; N1 on C2 axial; Cl6 on C5 axial; C7 on C5 equatorial | 0.0
2: H21-N1-C2-C3 180°; C4-C5-C7-O8 -178°; C5-C7-O8-C9 -178°; C7-O8-C9-C10 -2°; N1 on C2 axial; Cl6 on C5 axial; C7 on C5 equatorial | 2.9
3: H21-N1-C2-C3 -178°; C4-C5-C7-O8 55°; C5-C7-O8-C9 178°; C7-O8-C9-C10 2°; N1 on C2 axial; Cl6 on C5 axial; C7 on C5 equatorial | 3.2
4: H21-N1-C2-C3 -60°; C4-C5-C7-O8 56°; C5-C7-O8-C9 -101°; C7-O8-C9-C10 -2°; N1 on C2 axial; Cl6 on C5 axial; C7 on C5 equatorial | 11.3